Relaxed molecules: computed positions (Å); atoms in the order of the SMILES, hydrogens last

C=C(C)CO[SiH2]S

{"atoms": ["C", "C", "C", "C", "O", "Si", "S", "H", "H", "H", "H", "H", "H", "H", "H", "H", "H"],
 "positions": [[1.161, 1.499, -0.572], [0.494, 0.932, 0.434], [-0.544, 1.651, 1.241], [0.749, -0.501, 0.802], [-0.414, -1.313, 0.624], [-1.152, -1.516, -0.817], [0.19, -2.077, -2.372], [1.891, 0.941, -1.143], [0.994, 2.531, -0.847], [-0.677, 2.672, 0.892], [-1.503, 1.134, 1.179], [-0.262, 1.673, 2.295], [1.57, -0.902, 0.204], [1.011, -0.586, 1.857], [-1.768, -0.275, -1.318], [-2.152, -2.563, -0.58], [0.412, -3.302, -1.876]]}

O=C1NC(=O)[C@@H](CF)[C@H]1Oc1ccccc1

{"atoms": ["O", "C", "N", "C", "O", "C", "C", "F", "C", "O", "C", "C", "C", "C", "C", "C", "H", "H", "H", "H", "H", "H", "H", "H", "H", "H"],
 "positions": [[2.799, 0.423, -0.663], [1.931, 1.154, -0.262], [1.839, 2.509, -0.524], [0.819, 3.154, 0.155], [0.514, 4.31, 0.022], [0.22, 2.137, 1.113], [-1.269, 2.307, 1.285], [-1.697, 1.451, 2.288], [0.694, 0.786, 0.574], [-0.301, 0.276, -0.291], [-0.376, -1.089, -0.466], [0.703, -1.948, -0.305], [0.512, -3.313, -0.515], [-0.728, -3.809, -0.893], [-1.795, -2.93, -1.063], [-1.625, -1.571, -0.847], [2.461, 2.987, -1.157], [0.699, 2.313, 2.079], [-1.495, 3.328, 1.581], [-1.807, 2.054, 0.375], [0.937, 0.066, 1.353], [1.683, -1.568, -0.064], [1.351, -3.983, -0.396], [-0.864, -4.868, -1.059], [-2.765, -3.304, -1.357], [-2.443, -0.875, -0.961]]}